Computed positions (Å) and forces (eV/Å, ±0.009), distorted molecules. Atoms in the order of the SMILES, hydrogens last

C=C(C)c1nccc(F)n1

Energy above the relaxed shape: 1.69 eV

| atom | x (Å) | y (Å) | z (Å) | Fx (eV/Å) | Fy (eV/Å) | Fz (eV/Å) |
| --- | --- | --- | --- | --- | --- | --- |
| C1 | -1.59 | -1.52 | -1.08 | 2.33 | 4.60 | -2.69 |
| C2 | -0.73 | -0.34 | -1.09 | -6.21 | -4.77 | -3.19 |
| C3 | -0.73 | 0.62 | -2.24 | 1.27 | -2.50 | -2.59 |
| C4 | -0.09 | -0.19 | 0.08 | 5.87 | 6.51 | 1.52 |
| N5 | 0.77 | 1.01 | 0.04 | -0.38 | -1.92 | 1.64 |
| C6 | 1.54 | 1.23 | 1.17 | -2.44 | 1.09 | -3.14 |
| C7 | 1.48 | 0.50 | 2.29 | -0.50 | -2.92 | 1.08 |
| C8 | 0.67 | -0.63 | 2.15 | -0.32 | -0.32 | 0.29 |
| F9 | 0.62 | -1.49 | 3.20 | -0.12 | 0.53 | -0.84 |
| N10 | -0.10 | -0.95 | 1.11 | 0.34 | -1.81 | 3.11 |
| H11 | -2.14 | -1.73 | -2.00 | -0.05 | -0.21 | 0.51 |
| H12 | -1.57 | -2.12 | -0.24 | -0.20 | -1.33 | 1.35 |
| H13 | 0.33 | 0.66 | -2.64 | -1.05 | 0.05 | 0.31 |
| H14 | -0.97 | 1.61 | -2.02 | -0.57 | 1.62 | 0.79 |
| H15 | -1.39 | 0.28 | -3.15 | 1.09 | 0.41 | 2.01 |
| H16 | 2.00 | 2.18 | 1.19 | 0.97 | 0.76 | -0.33 |
| H17 | 2.09 | 0.64 | 3.15 | -0.05 | 0.19 | 0.17 |

Nc1ccc(CC(=O)O/N=C/C=O)cc1

Energy above the relaxed shape: 8.29 eV

| atom | x (Å) | y (Å) | z (Å) | Fx (eV/Å) | Fy (eV/Å) | Fz (eV/Å) |
| --- | --- | --- | --- | --- | --- | --- |
| N1 | 3.53 | -1.79 | -1.79 | 10.14 | 7.21 | 28.22 |
| C2 | 2.50 | -1.54 | -0.83 | 1.98 | 0.02 | -1.53 |
| C3 | 1.25 | -2.09 | -1.09 | 3.07 | 3.10 | 2.77 |
| C4 | 0.21 | -1.73 | -0.31 | 0.80 | 1.55 | 3.11 |
| C5 | 0.32 | -0.98 | 0.86 | 9.15 | -0.03 | -3.08 |
| C6 | -0.60 | -0.75 | 1.88 | -0.34 | 2.64 | 2.25 |
| C7 | -1.06 | 0.65 | 1.75 | -1.55 | 0.96 | -3.44 |
| O8 | -0.57 | 1.50 | 2.36 | 0.55 | 2.29 | 1.84 |
| O9 | -1.88 | 0.96 | 0.53 | 0.89 | -0.48 | 2.79 |
| N10 | -2.25 | 2.39 | 0.35 | -1.97 | -4.70 | -4.29 |
| C11 | -3.09 | 2.19 | -0.76 | 4.72 | 6.24 | 6.10 |
| C12 | -3.46 | 3.64 | -1.14 | 6.43 | -5.19 | 8.99 |
| O13 | -4.21 | 3.69 | -1.93 | -9.24 | 3.13 | -10.64 |
| C14 | 1.80 | -0.49 | 1.04 | -5.92 | -0.44 | 1.87 |
| C15 | 2.85 | -0.73 | 0.28 | -0.26 | -1.57 | -2.30 |
| H16 | 3.33 | -1.89 | -2.51 | -7.68 | -3.57 | -26.78 |
| H17 | 4.30 | -0.93 | -1.70 | -2.70 | -3.45 | -0.63 |
| H18 | 1.29 | -2.54 | -1.97 | -1.06 | -2.52 | -3.70 |
| H19 | -0.66 | -2.16 | -0.40 | -4.51 | -2.09 | -1.16 |
| H20 | -0.43 | -0.85 | 2.95 | 1.06 | -0.19 | -0.36 |
| H21 | -1.26 | -1.43 | 1.66 | -4.77 | -3.48 | -0.81 |
| H22 | -3.58 | 1.32 | -1.01 | -0.49 | -1.78 | -0.89 |
| H23 | -3.21 | 4.35 | -0.36 | 0.70 | 1.05 | -0.01 |
| H24 | 1.81 | 0.02 | 1.94 | 0.79 | 1.35 | 1.67 |
| H25 | 3.84 | -0.34 | 0.46 | 0.19 | -0.03 | 0.00 |

Fc1ccc(C/N=C/Cc2ccccc2)cc1

Energy above the relaxed shape: 0.15 eV

| atom | x (Å) | y (Å) | z (Å) | Fx (eV/Å) | Fy (eV/Å) | Fz (eV/Å) |
| --- | --- | --- | --- | --- | --- | --- |
| F1 | 5.40 | -0.44 | -0.76 | 0.01 | 0.00 | 0.01 |
| C2 | 4.13 | -0.36 | -1.20 | 0.01 | 0.01 | 0.01 |
| C3 | 3.42 | -1.53 | -1.42 | -0.02 | -0.04 | -0.01 |
| C4 | 2.11 | -1.43 | -1.87 | 0.02 | -0.02 | 0.00 |
| C5 | 1.52 | -0.19 | -2.10 | -0.02 | 0.02 | 0.01 |
| C6 | 0.10 | -0.09 | -2.59 | -0.01 | -0.03 | -0.01 |
| N7 | -0.68 | 0.78 | -1.72 | 0.03 | 0.00 | -0.02 |
| C8 | -1.66 | 0.26 | -1.11 | -0.04 | 0.02 | 0.03 |
| C9 | -2.47 | 1.03 | -0.12 | 0.02 | -0.02 | 0.01 |
| C10 | -2.22 | 0.52 | 1.28 | -0.04 | -0.04 | 0.09 |
| C11 | -3.26 | 0.04 | 2.07 | -0.02 | 0.02 | -0.05 |
| C12 | -3.01 | -0.43 | 3.36 | 0.00 | 0.00 | 0.01 |
| C13 | -1.72 | -0.41 | 3.87 | 0.06 | 0.00 | 0.02 |
| C14 | -0.67 | 0.07 | 3.09 | -0.13 | -0.03 | 0.02 |
| C15 | -0.92 | 0.53 | 1.80 | -2.79 | -1.25 | 2.07 |
| C16 | 2.26 | 0.96 | -1.86 | 0.02 | 0.03 | 0.00 |
| C17 | 3.57 | 0.89 | -1.41 | -0.04 | -0.01 | -0.02 |
| H18 | 3.89 | -2.48 | -1.24 | 0.00 | 0.01 | 0.00 |
| H19 | 1.54 | -2.33 | -2.04 | 0.00 | 0.01 | 0.00 |
| H20 | -0.34 | -1.10 | -2.66 | 0.01 | 0.02 | 0.00 |
| H21 | 0.09 | 0.35 | -3.59 | 0.00 | 0.00 | 0.01 |
| H22 | -1.92 | -0.80 | -1.24 | 0.00 | -0.01 | 0.00 |
| H23 | -2.19 | 2.08 | -0.20 | -0.01 | 0.01 | -0.01 |
| H24 | -3.53 | 0.94 | -0.36 | 0.00 | 0.00 | 0.00 |
| H25 | -4.27 | 0.02 | 1.68 | 0.01 | 0.00 | 0.01 |
| H26 | -3.83 | -0.80 | 3.97 | 0.00 | -0.01 | 0.00 |
| H27 | -1.53 | -0.77 | 4.87 | -0.01 | 0.00 | -0.01 |
| H28 | 0.33 | 0.09 | 3.48 | 0.02 | 0.00 | 0.01 |
| H29 | -0.18 | 0.87 | 1.24 | 2.91 | 1.31 | -2.18 |
| H30 | 1.80 | 1.93 | -2.02 | 0.01 | -0.02 | 0.01 |
| H31 | 4.16 | 1.77 | -1.21 | 0.01 | 0.02 | 0.00 |